## Enthalpies of isomers, computed (isolated molecules, 298.15 K)

### C10H10FNO2 (±0.2 kcal/mol)

isomer	relative enthalpy (kcal/mol)
CC(=O)O[C@H]1N[C@@H]1c1ccc(F)cc1	1.0
CC(=O)O[C@H]1N[C@H]1c1ccc(F)cc1	0.0

### C6H11NO2 (±0.19 kcal/mol)

isomer	relative enthalpy (kcal/mol)
NCC(=O)/C=C/CCO	0.1
NCC(=O)/C=C\CCO	0.0

### C5H10N2OS (±0.4 kcal/mol)

isomer	relative enthalpy (kcal/mol)
C[C@]1(/C=N/O)S[C@@H]1CN	65.5
CS[N@]1C[C@H]1NC(C)=O	43.1
C[S@](=O)[C@H](C#N)CCN	42.4
C=CNC(=S)NCCO	29.3
CS[C@H]1CC(=O)N(N)C1	28.7
O=C(NS)NC1CCC1	26.9
NN1CC[C@H](S)CC1=O	25.1
N[C@H]1CCN(S)C(=O)C1	19.2
CSC/N=C/CC(N)=O	18.6
CSC/C=N/CC(N)=O	17.0
NC(=O)N1CC[C@H](S)C1	1.4
CC(C)NC(=S)NC=O	0.0

### C15H16N2 (±0.3 kcal/mol)

isomer	relative enthalpy (kcal/mol)
C=CC[C@H](C=C)N/C=C\c1ccc(C#N)cc1	0.3
C=CC[C@H](C=C)N/C=C/c1ccc(C#N)cc1	0.0